**Deprotonation enthalpies of NCc1cccc(NC(=O)CCl)c1 (computed, isolated molecules, 298.15 K, from a machine-learned potential, ±0.6 kcal/mol)**

ion formed	atom	deprotonation enthalpy (kcal/mol)
NCc1cccc([N-]C(=O)CCl)c1	N	342.4
NCc1cccc(NC(=O)[CH-]Cl)c1	C	357.2
[NH-]Cc1cccc(NC(=O)CCl)c1	N	384.3